Reaction energies, calculated (isolated molecules, 298.15 K, machine-learned potential, ±0.03 eV)

reaction: type; ΔH (eV)
- CS(=O)CF + ClCl → O=S(CF)CCl + Cl: chlorination of a saturated carbon; -1.051
- CS(=O)CF + ClCl → CS(=O)C(F)Cl + Cl: chlorination of a saturated carbon; -1.237
- CS(=O)COC(F)(F)F + ClCl → CS(=O)C(Cl)OC(F)(F)F + Cl: chlorination of a saturated carbon; -1.171
- CS(=O)COC(F)(F)F + ClCl → O=S(CCl)COC(F)(F)F + Cl: chlorination of a saturated carbon; -1.039
- CS(=O)COc1ccccc1 + O[N+](=O)[O-] → CS(=O)COc1ccccc1[N+](=O)[O-] + O: nitration of the aromatic ring with nitric acid; -1.130
- CS(=O)COc1ccccc1 + ClCl → O=S(CCl)COc1ccccc1 + Cl: chlorination of a saturated carbon; -1.086
- CS(=O)COc1ccccc1 + ClCl → CS(=O)C(Cl)Oc1ccccc1 + Cl: chlorination of a saturated carbon; -1.291
- CS(=O)COc1ccccc1 + ClCl → CS(=O)COc1cccc(Cl)c1 + Cl: chlorination of the aromatic ring; -1.258
- CS(=O)COc1ccccc1 + ClCl → CS(=O)COc1ccccc1Cl + Cl: chlorination of the aromatic ring; -1.208
- CS(=O)COc1ccccc1 + O[N+](=O)[O-] → CS(=O)COc1cccc([N+](=O)[O-])c1 + O: nitration of the aromatic ring with nitric acid; -1.314
- CS(=O)CS(C)(=O)=O + ClCl → CS(=O)CS(=O)(=O)CCl + Cl: chlorination of a saturated carbon; -0.997
- CS(=O)CS(C)(=O)=O + ClCl → CS(=O)(=O)CS(=O)CCl + Cl: chlorination of a saturated carbon; -1.086